**Enthalpies of homolysis of CCOc1cccc(OC(C)=O)c1 (calculated, gas phase, 298.15 K, ±0.6 kcal/mol)**

| bond | radicals formed | enthalpy of homolysis (kcal/mol) |
| --- | --- | --- |
| C-C | [CH3] (methyl radical) + [CH2]Oc1cccc(OC(C)=O)c1 | 88.9 |
| C-O | [CH2]C (ethyl radical) + CC(=O)Oc1cccc([O])c1 | 67.7 |
| C-O | CC[O] + CC(=O)Oc1c[c]ccc1 | 102.4 |
| C-O | CCOc1c[c]ccc1 + CC([O])=O | 99.8 |
| C-O | CCOc1cccc([O])c1 + C[C]=O (acetyl radical) | 74.7 |
| C-C | CCOc1cccc(O[C]=O)c1 + [CH3] (methyl radical) | 92.8 |
| C-H | [CH2]COc1cccc(OC(C)=O)c1 + [H] (hydrogen atom) | 102.8 |
| C-H | C[CH]Oc1cccc(OC(C)=O)c1 + [H] (hydrogen atom) | 96.1 |
| C-H | CCOc1[c]ccc(OC(C)=O)c1 + [H] (hydrogen atom) | 113.5 |
| C-H | CCOc1c[c]cc(OC(C)=O)c1 + [H] (hydrogen atom) | 112.9 |
| C-H | CCOc1cc[c]c(OC(C)=O)c1 + [H] (hydrogen atom) | 114.9 |
| C-H | [CH2]C(=O)Oc1cccc(OCC)c1 + [H] (hydrogen atom) | 98.5 |
| C-H | CCOc1[c]c(OC(C)=O)ccc1 + [H] (hydrogen atom) | 112.7 |